Bonds broken and formed, computed (gas phase, 298.15 K, bond dissociation enthalpies in kcal/mol, ±0.6 kcal/mol)

C#CCOC(=O)c1cccc(C(C)=O)c1 + hydrogen peroxide, OO → hydroxyacetylene, C#CO + CC(=O)c1cccc(C(=O)OCO)c1: ΔH -51.8 kcal/mol
  broken: C-C in C#CCOC(=O)c1cccc(C(C)=O)c1 121.0, O-O in hydrogen peroxide, OO 50.1
  formed: C-O in hydroxyacetylene, C#CO 122.4, C-O in CC(=O)c1cccc(C(=O)OCO)c1 100.5

C#CCOC(=O)c1cccc(C=O)c1 + hydrogen chloride, Cl → chloroacetylene, C#CCl + COC(=O)c1cccc(C=O)c1: ΔH 15.0 kcal/mol
  broken: C-C in C#CCOC(=O)c1cccc(C=O)c1 121.0, Cl-H in hydrogen chloride, Cl 103.0
  formed: C-Cl in chloroacetylene, C#CCl 109.6, C-H in COC(=O)c1cccc(C=O)c1 99.4

C#CCOC(=O)c1cccc(N(C)C)c1 + hydrogen bromide, Br → CN(C)c1cccc(Br)c1 + C#CCOC=O: ΔH 13.9 kcal/mol
  broken: C-C in C#CCOC(=O)c1cccc(N(C)C)c1 108.5, Br-H in hydrogen bromide, Br 87.2
  formed: C-Br in CN(C)c1cccc(Br)c1 82.3, C-H in C#CCOC=O 99.5

C#CCOC(=O)c1cccc(N)c1 + methane, C → ethylacetylene, C#CCC + Nc1cccc(C(=O)O)c1: ΔH -9.1 kcal/mol
  broken: C-O in C#CCOC(=O)c1cccc(N)c1 74.3, C-H in methane, C 104.7
  formed: C-C in ethylacetylene, C#CCC 78.9, O-H in Nc1cccc(C(=O)O)c1 109.2

C#CCOC(=O)c1cccc(O)c1 + hydrogen fluoride, F → fluoroacetylene, C#CF + COC(=O)c1cccc(O)c1: ΔH 28.4 kcal/mol
  broken: C-C in C#CCOC(=O)c1cccc(O)c1 120.9, F-H in hydrogen fluoride, F 136.3
  formed: C-F in fluoroacetylene, C#CF 129.6, C-H in COC(=O)c1cccc(O)c1 99.2